Reaction thermochemistry (calculated, gas phase, 298.15 K, machine-learned potential, ±2 kJ/mol):

{"reaction": "COC=CCF + Br -> COC(Br)CCF", "type": "addition of hydrogen bromide to the C=C bond", "reaction_enthalpy_kj_per_mol": -76, "delta_g_kj_per_mol": -32}
{"reaction": "C=CN1CCOC(O)C1 + C=CC=C -> OC1CN(C2CC=CCC2)CCO1", "type": "Diels-Alder reaction with 1,3-butadiene", "reaction_enthalpy_kj_per_mol": -147, "delta_g_kj_per_mol": -83}
{"reaction": "N#CNC(=O)NCF + O -> N#CN + O=C(O)NCF", "type": "hydrolysis of the C(=O)-N bond", "reaction_enthalpy_kj_per_mol": -9, "delta_g_kj_per_mol": -12}
{"reaction": "O=[N+]([O-])C1CCN1 + 3 [H][H] -> NC1CCN1 + 2 O", "type": "reduction of the nitro group with hydrogen", "reaction_enthalpy_kj_per_mol": -442, "delta_g_kj_per_mol": -427}